# Enthalpies of isomers (computed, isolated molecules, 298.15 K, ±0.01 eV)

## C7H14N2O2

isomer	ΔH relative to the lowest isomer listed (eV)
CN(C)[C@H]1CCC[C@@H]1[N+](=O)[O-]	0.000
CN(C)[C@H]1CCC[C@H]1[N+](=O)[O-]	0.048

## C7H15NO3S

isomer	ΔH relative to the lowest isomer listed (eV)
NS(=O)(=O)[C@H]1CC[C@@H](CCO)C1	0.000
NS(=O)(=O)[C@H]1CC[C@H](CCO)C1	0.009

## C8H16N6O

isomer	ΔH relative to the lowest isomer listed (eV)
C[C@H](CNN)[C@@H](O)Cc1cc(N)nnn1	0.000
C[C@H](CNN)[C@H](O)Cc1cc(N)nnn1	0.037